## Calculated conformers (gas phase, atoms numbered as in the SMILES, hydrogens last, ±0.1 kcal/mol)

### O=C(O)c1oc(NCc2ccccc2)c2ccccc12

conformer,shape,ΔE (kcal/mol)
1,O1-C2-O3-H21 0°; O1-C2-C4-O5 1°; O5-C6-N7-C8 -24°; C6-N7-C8-C9 -68°; N7-C8-C9-C10 -83°,0.00
2,O1-C2-O3-H21 0°; O1-C2-C4-O5 1°; O5-C6-N7-C8 -25°; C6-N7-C8-C9 -66°; N7-C8-C9-C10 -83°,0.01
3,O1-C2-O3-H21 0°; O1-C2-C4-O5 -180°; O5-C6-N7-C8 18°; C6-N7-C8-C9 177°; N7-C8-C9-C10 -103°,0.95
4,O1-C2-O3-H21 0°; O1-C2-C4-O5 -180°; O5-C6-N7-C8 -167°; C6-N7-C8-C9 63°; N7-C8-C9-C10 18°,1.07
5,O1-C2-O3-H21 0°; O1-C2-C4-O5 0°; O5-C6-N7-C8 -18°; C6-N7-C8-C9 -177°; N7-C8-C9-C10 102°,1.07

### O=C(O)c1occc1/N=N/c1ccccc1NCc1ncno1

conformer,shape,ΔE (kcal/mol)
1,O1-C2-O3-H24 -180°; O1-C2-C4-O5 -180°; C7-C8-N9-N10 0°; N9-N10-C11-C12 -180°; C15-C16-N17-C18 -7°; hydrogen bond N17-H···N9 1.85 Å,0.00
2,O1-C2-O3-H24 -14°; O1-C2-C4-O5 -61°; C7-C8-N9-N10 153°; N9-N10-C11-C12 0°; C15-C16-N17-C18 -30°; hydrogen bond O3-H···N20 1.85 Å,1.07
3,O1-C2-O3-H24 0°; O1-C2-C4-O5 -180°; C7-C8-N9-N10 1°; N9-N10-C11-C12 -5°; C15-C16-N17-C18 -21°,3.00
4,O1-C2-O3-H24 0°; O1-C2-C4-O5 -178°; C7-C8-N9-N10 0°; N9-N10-C11-C12 -6°; C15-C16-N17-C18 -23°,3.62
5,O1-C2-O3-H24 -180°; O1-C2-C4-O5 177°; C7-C8-N9-N10 172°; N9-N10-C11-C12 8°; C15-C16-N17-C18 11°; hydrogen bond N17-H···O1 1.98 Å,4.55

### O=C(O)c1ocnc1Br

conformer,shape,ΔE (kcal/mol)
1,O1-C2-O3-H10 0°; O1-C2-C4-O5 -179°,0.00
2,O1-C2-O3-H10 0°; O1-C2-C4-O5 0°,0.10
3,O1-C2-O3-H10 180°; O1-C2-C4-O5 0°,2.61

### O=C(O)c1oncc1NCCO

conformer,shape,ΔE (kcal/mol)
1,O1-C2-O3-H13 0°; O1-C2-C4-O5 -178°; C7-C8-N9-C10 20°; C8-N9-C10-C11 -89°; N9-C10-C11-O12 -59°; hydrogen bond N9-H···O1 2.22 Å,0.00
2,O1-C2-O3-H13 0°; O1-C2-C4-O5 178°; C7-C8-N9-C10 -25°; C8-N9-C10-C11 176°; N9-C10-C11-O12 62°; hydrogen bond N9-H···O1 2.28 Å,0.26
3,O1-C2-O3-H13 0°; O1-C2-C4-O5 -180°; C7-C8-N9-C10 -30°; C8-N9-C10-C11 -72°; N9-C10-C11-O12 -63°; hydrogen bond N9-H···O1 2.25 Å,0.43
4,O1-C2-O3-H13 180°; O1-C2-C4-O5 -180°; C7-C8-N9-C10 34°; C8-N9-C10-C11 -162°; N9-C10-C11-O12 63°; hydrogen bond N9-H···O1 2.23 Å,1.31
5,O1-C2-O3-H13 -180°; O1-C2-C4-O5 179°; C7-C8-N9-C10 -25°; C8-N9-C10-C11 177°; N9-C10-C11-O12 62°,1.70

### O=C(O)c1oncc1O[C@H]1CN[C@H](B(O)O)SC1

conformer,shape,ΔE (kcal/mol)
1,O1-C2-O3-H19 0°; O1-C2-C4-O5 -180°; C7-C8-O9-C10 8°; C8-O9-C10-C11 78°; N12-C13-B14-O15 19°; O9 on C10 equatorial; B14 on C13 equatorial; hydrogen bond O15-H···N12 2.28 Å,0.00
2,O1-C2-O3-H19 0°; O1-C2-C4-O5 -177°; C7-C8-O9-C10 -139°; C8-O9-C10-C11 64°; N12-C13-B14-O15 179°; O9 on C10 equatorial; B14 on C13 equatorial,0.17
3,O1-C2-O3-H19 0°; O1-C2-C4-O5 -2°; C7-C8-O9-C10 -110°; C8-O9-C10-C11 83°; N12-C13-B14-O15 25°; O9 on C10 equatorial; B14 on C13 equatorial,1.94
4,O1-C2-O3-H19 0°; O1-C2-C4-O5 0°; C7-C8-O9-C10 -9°; C8-O9-C10-C11 164°; N12-C13-B14-O15 -153°; O9 on C10 equatorial; B14 on C13 equatorial,5.52
5,O1-C2-O3-H19 0°; O1-C2-C4-O5 0°; C7-C8-O9-C10 7°; C8-O9-C10-C11 77°; N12-C13-B14-O15 -152°; O9 on C10 equatorial; B14 on C13 equatorial,5.64

### O=C(O)c1onnc1/C=C(/c1ccc[nH]1)C(F)F

conformer,shape,ΔE (kcal/mol)
1,O1-C2-O3-H19 0°; O1-C2-C4-O5 -179°; N7-C8-C9-C10 1°; C9-C10-C11-C12 -17°; C9-C10-C16-F17 123°,0.00
2,O1-C2-O3-H19 180°; O1-C2-C4-O5 180°; N7-C8-C9-C10 1°; C9-C10-C11-C12 -15°; C9-C10-C16-F17 -122°,2.36